Distorted molecules, calculated positions (Å), relaxed positions (Å), forces (kcal/mol/Å, ±0.2) and work on the way back, half of force times distance (kcal/mol). Atoms in the order of the SMILES, hydrogens last

# COC(=O)CO[N+](=O)[O-]

atom,x (Å),y (Å),z (Å),x0 (Å),y0 (Å),z0 (Å),Fx (kcal/mol/Å),Fy (kcal/mol/Å),Fz (kcal/mol/Å),work (kcal/mol)
C1,-1.118,-0.114,-2.287,-1.118,-0.114,-2.287,2.4,-1.4,2.8,0.0
O2,-0.282,-0.707,-1.281,-0.282,-0.707,-1.281,5.4,-13.3,-17.7,0.0
C3,-0.378,-0.135,-0.079,-0.378,-0.135,-0.079,139.1,-180.5,-45.5,0.0
O4,-1.026,0.720,0.173,-1.083,0.795,0.195,-152.3,202.2,61.5,12.6
C5,0.525,-0.857,0.899,0.525,-0.857,0.899,6.9,-9.0,-2.0,0.0
O6,0.542,-0.221,2.164,0.542,-0.221,2.164,-0.9,1.7,0.5,0.0
N7,1.205,1.030,2.131,1.205,1.030,2.131,-0.4,-1.1,0.1,0.0
O8,1.130,1.616,3.168,1.130,1.616,3.168,0.1,0.4,0.6,0.0
O9,1.759,1.331,1.105,1.759,1.331,1.105,0.2,0.4,-0.6,0.0
H10,-0.854,0.932,-2.418,-0.854,0.932,-2.418,-0.1,0.3,-0.7,0.0
H11,-0.925,-0.678,-3.192,-0.925,-0.678,-3.192,-0.5,0.6,0.2,0.0
H12,-2.162,-0.189,-1.997,-2.162,-0.189,-1.997,-0.6,-0.1,-0.6,0.0
H13,1.524,-0.963,0.483,1.524,-0.963,0.483,0.0,-0.4,1.0,0.0
H14,0.115,-1.843,1.108,0.115,-1.843,1.108,0.7,0.2,0.3,0.0

Sum of the work: 12.6 kcal/mol. Energy above the relaxed shape: 11.3 kcal/mol

# N#CC/C=C(\O)CBr

atom,x (Å),y (Å),z (Å),x0 (Å),y0 (Å),z0 (Å),Fx (kcal/mol/Å),Fy (kcal/mol/Å),Fz (kcal/mol/Å),work (kcal/mol)
N1,1.612,-2.220,-2.677,1.606,-2.227,-2.645,23.8,-19.1,-10.1,-0.2
C2,0.891,-1.448,-2.237,0.835,-1.458,-2.255,-50.6,29.3,18.1,1.1
C3,-0.189,-0.514,-1.724,-0.149,-0.503,-1.738,57.0,23.5,-27.1,1.5
C4,-0.267,-0.546,-0.246,-0.262,-0.581,-0.243,-21.0,-60.3,-7.2,1.0
C5,-0.024,0.459,0.548,-0.031,0.462,0.556,1.9,37.4,22.9,0.1
O6,0.369,1.668,0.067,0.355,1.662,0.043,9.4,-13.5,-22.9,0.2
C7,-0.091,0.353,2.017,-0.091,0.360,2.036,15.5,14.7,9.8,0.1
Br8,-1.319,1.698,2.767,-1.307,1.714,2.764,2.7,-2.3,-2.5,0.0
H9,-1.110,-0.757,-2.231,-1.108,-0.727,-2.208,-5.9,-2.4,-0.6,0.0
H10,0.171,0.510,-2.066,0.144,0.500,-2.040,-17.5,-25.9,10.0,0.5
H11,-0.557,-1.514,0.217,-0.525,-1.528,0.204,6.5,19.8,-8.1,0.0
H12,0.131,2.359,0.666,0.128,2.354,0.675,-6.6,13.5,16.7,0.1
H13,-0.448,-0.593,2.356,-0.466,-0.603,2.360,-3.5,-11.6,3.1,0.1
H14,0.891,0.593,2.459,0.869,0.577,2.493,-11.7,-3.2,-2.1,0.1

Sum of the work: 4.7 kcal/mol. Energy above the relaxed shape: 4.7 kcal/mol

# [N-]=[N+]=Nc1ccc(O)cc1

atom,x (Å),y (Å),z (Å),x0 (Å),y0 (Å),z0 (Å),Fx (kcal/mol/Å),Fy (kcal/mol/Å),Fz (kcal/mol/Å),work (kcal/mol)
N1,2.459,-0.705,3.256,2.436,-0.671,3.327,67.2,20.4,67.1,2.0
N2,1.676,-1.118,2.592,1.661,-1.027,2.581,-11.3,29.7,-29.7,1.6
N3,0.860,-1.451,1.815,0.819,-1.531,1.833,-49.8,-98.4,-1.9,4.9
C4,0.321,-0.729,0.813,0.335,-0.694,0.789,0.0,58.1,-22.2,1.3
C5,0.745,0.605,0.643,0.760,0.618,0.586,-44.6,-0.6,-100.3,2.5
C6,0.322,1.313,-0.555,0.236,1.363,-0.460,3.6,9.9,68.7,3.4
C7,-0.691,0.742,-1.303,-0.713,0.804,-1.307,-13.6,109.7,-82.8,3.7
O8,-1.337,1.592,-2.384,-1.191,1.585,-2.317,171.7,106.4,179.4,18.2
C9,-1.116,-0.489,-1.147,-1.138,-0.506,-1.104,-53.9,-120.8,36.3,2.4
C10,-0.628,-1.277,-0.024,-0.614,-1.253,-0.058,1.5,41.8,-46.3,1.3
H11,1.468,1.046,1.224,1.499,1.062,1.239,33.0,18.5,33.1,0.9
H12,0.565,2.394,-0.642,0.557,2.381,-0.629,-1.2,-24.9,-5.9,0.1
H13,-1.810,1.065,-2.828,-1.832,1.083,-2.826,-131.1,-145.6,-122.7,0.0
H14,-1.988,-0.942,-1.761,-1.878,-0.943,-1.762,40.4,20.8,22.6,2.2
H15,-0.880,-2.290,0.075,-0.935,-2.271,0.108,-11.9,-25.0,4.4,0.2

Sum of the work: 44.6 kcal/mol. Energy above the relaxed shape: 44.6 kcal/mol